Calculated enthalpies of homolysis (isolated molecules, 298.15 K, ±0.6 kcal/mol):

**C#Cc1ccc2cc(OC(C)=O)oc2c1**

bond: radicals formed | enthalpy of homolysis (kcal/mol)
C-O: C#Cc1ccc2cc([O])oc2c1 + acetyl radical, C[C]=O | 55.3
C-C: C#Cc1ccc2cc(O[C]=O)oc2c1 + methyl radical, [CH3] | 95.8
C-H: C#Cc1ccc2cc(OC([CH2])=O)oc2c1 + hydrogen atom, [H] | 98.0
C-O: C#Cc1ccc2c[c]oc2c1 + CC([O])=O | 107.1
C-H: C#Cc1c[c]c2cc(OC(C)=O)oc2c1 + hydrogen atom, [H] | 113.9
C-H: C#Cc1[c]cc2cc(OC(C)=O)oc2c1 + hydrogen atom, [H] | 114.4
C-H: C#Cc1[c]c2oc(OC(C)=O)cc2cc1 + hydrogen atom, [H] | 116.4
C-H: C#Cc1ccc2[c]c(OC(C)=O)oc2c1 + hydrogen atom, [H] | 121.2
C-H: [C]#Cc1ccc2cc(OC(C)=O)oc2c1 + hydrogen atom, [H] | 128.7
C-C: [C]#C + CC(=O)Oc1cc2cc[c]cc2o1 | 140.2

**C#Cc1ccc2cc(SC)oc2c1**

C-S: C#Cc1ccc2cc([S])oc2c1 + methyl radical, [CH3] | 60.8
C-S: C#Cc1ccc2c[c]oc2c1 + C[S] | 94.0
C-H: C#Cc1ccc2cc(S[CH2])oc2c1 + hydrogen atom, [H] | 95.7
C-H: C#Cc1c[c]c2cc(SC)oc2c1 + hydrogen atom, [H] | 113.7
C-H: C#Cc1[c]cc2cc(SC)oc2c1 + hydrogen atom, [H] | 114.4
C-H: C#Cc1[c]c2oc(SC)cc2cc1 + hydrogen atom, [H] | 116.3
C-H: C#Cc1ccc2[c]c(SC)oc2c1 + hydrogen atom, [H] | 120.6
C-H: [C]#Cc1ccc2cc(SC)oc2c1 + hydrogen atom, [H] | 128.9
C-C: [C]#C + CSc1cc2cc[c]cc2o1 | 140.1

**C#Cc1ccc2ccoc2c1**

C-H: C#Cc1c[c]c2ccoc2c1 + hydrogen atom, [H] | 113.6
C-H: C#Cc1[c]cc2ccoc2c1 + hydrogen atom, [H] | 114.5
C-H: C#Cc1[c]c2occc2cc1 + hydrogen atom, [H] | 116.3
C-H: C#Cc1ccc2c[c]oc2c1 + hydrogen atom, [H] | 119.6
C-H: C#Cc1ccc2[c]coc2c1 + hydrogen atom, [H] | 120.3
C-H: [C]#Cc1ccc2ccoc2c1 + hydrogen atom, [H] | 129.5
C-C: [C]#C + [c]1ccc2ccoc2c1 | 140.0